Computed vibrations of CC[C@@H](O)/C(O)=C(\OCN1CCSC1)c1conn1, C11H17N3O4S (isolated molecules, harmonic):

Frequencies (harmonic, cm-1): 27, 46, 48, 64, 66, 73, 98, 110, 125, 145, 156, 200, 219, 227, 261, 289, 302, 319, 323, 361, 406, 442, 489, 496, 532, 541, 585, 631, 644, 665, 679, 691, 710, 735, 742, 762, 787, 829, 844, 873, 924, 943, 964, 974, 981, 989, 997, 1033, 1041, 1059, 1078, 1116, 1128, 1140, 1143, 1160, 1172, 1199, 1250, 1263, 1273, 1282, 1299, 1303, 1306, 1336, 1342, 1347, 1366, 1374, 1381, 1390, 1414, 1425, 1429, 1434, 1486, 1498, 1504, 1505, 1510, 1516, 1522, 1610, 1750, 2960, 2980, 3039, 3043, 3052, 3074, 3085, 3094, 3106, 3111, 3115, 3126, 3135, 3139, 3317, 3640, 3713
Zero-point energy: 762.2 kJ/mol
Entropy at 298.15 K (vibrations below 60 cm^-1 counted as 60): 595.7 J/(mol K)
Rotational constants (GHz): 0.452, 0.265, 0.209